## Conformers (computed, gas phase, atoms numbered as in the SMILES, hydrogens last, ±0.1 kcal/mol)

### COC(=O)CSC[C@@H](c1nnsn1)[C@H]1[C@@H](C(=O)O)CN1C#N

conformer: shape | ΔE (kcal/mol)
1: C1-O2-C3-O4 6°; O2-C3-C5-S6 58°; C3-C5-S6-C7 144°; C5-S6-C7-C8 -76°; S6-C7-C8-C9 176°; hydrogen bond O18-H···O4 1.95 Å | 0.00
2: C1-O2-C3-O4 2°; O2-C3-C5-S6 95°; C3-C5-S6-C7 59°; C5-S6-C7-C8 55°; S6-C7-C8-C9 52° | 0.64
3: C1-O2-C3-O4 5°; O2-C3-C5-S6 65°; C3-C5-S6-C7 80°; C5-S6-C7-C8 -100°; S6-C7-C8-C9 -44° | 3.14
4: C1-O2-C3-O4 0°; O2-C3-C5-S6 -168°; C3-C5-S6-C7 80°; C5-S6-C7-C8 -70°; S6-C7-C8-C9 174°; hydrogen bond O18-H···O4 1.84 Å | 3.17
5: C1-O2-C3-O4 0°; O2-C3-C5-S6 178°; C3-C5-S6-C7 -171°; C5-S6-C7-C8 -72°; S6-C7-C8-C9 82° | 3.21

### COC(=O)CSC[C@@H](c1nnsn1)[C@H]1[C@H](C(=O)O)CN1C#N

1: C1-O2-C3-O4 2°; O2-C3-C5-S6 92°; C3-C5-S6-C7 56°; C5-S6-C7-C8 58°; S6-C7-C8-C9 64° | 0.00
2: C1-O2-C3-O4 2°; O2-C3-C5-S6 91°; C3-C5-S6-C7 56°; C5-S6-C7-C8 58°; S6-C7-C8-C9 62° | 0.12
3: C1-O2-C3-O4 -2°; O2-C3-C5-S6 -93°; C3-C5-S6-C7 -66°; C5-S6-C7-C8 -169°; S6-C7-C8-C9 68° | 3.10
4: C1-O2-C3-O4 -1°; O2-C3-C5-S6 -74°; C3-C5-S6-C7 76°; C5-S6-C7-C8 140°; S6-C7-C8-C9 171° | 3.17
5: C1-O2-C3-O4 1°; O2-C3-C5-S6 98°; C3-C5-S6-C7 57°; C5-S6-C7-C8 55°; S6-C7-C8-C9 51° | 3.19

### CN(C)[C@@]1(F)CN([Si](C)(C)C)[C@@H]2SCN[C@@H]21

1: C1-N2-C4-F5 -67°; C6-N7-Si8-C9 137° | 0.00
2: C1-N2-C4-F5 58°; C6-N7-Si8-C9 58° | 0.59
3: C1-N2-C4-F5 62°; C6-N7-Si8-C9 65° | 2.01
4: C1-N2-C4-F5 57°; C6-N7-Si8-C9 -71° | 2.10
5: C1-N2-C4-F5 -72°; C6-N7-Si8-C9 -74° | 6.54

### CN(C)[C@@]1(F)CN([Si](C)(C)C)[C@H]2SCN[C@H]21

1: C1-N2-C4-F5 55°; C6-N7-Si8-C9 57° | 0.00
2: C1-N2-C4-F5 -72°; C6-N7-Si8-C9 -165° | 3.72
3: C1-N2-C4-F5 -72°; C6-N7-Si8-C9 170° | 4.14
4: C1-N2-C4-F5 74°; C6-N7-Si8-C9 163° | 6.36

### OC[C@@H]1CCC[C@@H](C(F)(F)F)CO1

1: H14-O1-C2-C3 -49°; O1-C2-C3-C4 178°; C6-C7-C8-F9 66° | 0.00
2: H14-O1-C2-C3 59°; O1-C2-C3-C4 61°; C6-C7-C8-F9 66° | 0.89
3: H14-O1-C2-C3 57°; O1-C2-C3-C4 62°; C6-C7-C8-F9 -50° | 1.60
4: H14-O1-C2-C3 -72°; O1-C2-C3-C4 -65°; C6-C7-C8-F9 -53° | 1.88
5: H14-O1-C2-C3 -178°; O1-C2-C3-C4 -59°; C6-C7-C8-F9 -62° | 2.47

### OC[C@@H]1CCC[C@H](C(F)(F)F)CO1

1: H14-O1-C2-C3 -43°; O1-C2-C3-C4 -177°; C6-C7-C8-F9 54°; hydrogen bond O1-H···O13 2.28 Å | 0.00
2: H14-O1-C2-C3 55°; O1-C2-C3-C4 62°; C6-C7-C8-F9 -177° | 0.43
3: H14-O1-C2-C3 179°; O1-C2-C3-C4 -64°; C6-C7-C8-F9 64° | 1.67
4: H14-O1-C2-C3 78°; O1-C2-C3-C4 66°; C6-C7-C8-F9 174° | 1.79
5: H14-O1-C2-C3 82°; O1-C2-C3-C4 -65°; C6-C7-C8-F9 64° | 2.07